Calculated vibrations of O=[N+]([O-])[C@@H]1C=C[C@H](B(O)O)C=C1, C6H8BNO4 (gas phase, harmonic):

Vibrational wavenumbers, cm⁻¹: 22, 72, 120, 127, 138, 217, 278, 302, 399, 417, 426, 527, 578, 593, 610, 653, 678, 728, 744, 780, 810, 848, 909, 916, 933, 998, 998, 1011, 1016, 1044, 1119, 1120, 1150, 1192, 1223, 1294, 1347, 1352, 1380, 1392, 1414, 1446, 1465, 1611, 1674, 1720, 3055, 3108, 3168, 3169, 3191, 3192, 3692, 3844
Zero-point energy: 94.6 kcal/mol
Entropy at 298.15 K (vibrations below 60 cm^-1 counted as 60): 426.7 J/(mol K)
Rotational constants (GHz): 1.815, 0.667, 0.595